Calculated isomers of C13H11ClO (isolated molecules, 298.15 K, machine-learned potential, ±1 kJ/mol)

isomer: relative enthalpy (kJ/mol)
- ClC/C=C/c1cccc(-c2ccco2)c1: 0.0
- ClC/C=C\c1cccc(-c2ccco2)c1: 3.1